**Geometry, calculated (isolated molecules, Å, at the energy minimum)**

NC[C@]1(C(=O)N[C@H]2CCCNC2)NC[C@@H](C(=O)O)CSC[C@@H]1C=O, C15H26N4O4S:

Rotational constants (GHz): 0.403, 0.125, 0.107

50
NC[C@]1(C(=O)N[C@H]2CCCNC2)NC[C@@H](C(=O)O)CSC[C@@H]1C=O C15H26N4O4S
C 0.738 -0.086 0.005
H 1.356 -4.805 1.711
H -3.167 2.704 -1.218
H 3.389 -3.525 1.123
H -2.229 0.060 -3.529
H -1.081 1.641 0.968
C 1.752 -3.481 3.216
C -2.510 3.331 -1.814
H 0.638 -1.569 -2.152
N 0.948 -1.293 0.560
H 1.952 -1.718 4.437
H 0.382 3.140 0.123
H 3.613 -1.471 2.638
C -0.736 0.168 -2.004
H 0.197 -1.975 0.539
H 0.750 6.194 -1.374
H 2.996 -1.253 0.309
H -2.079 -2.268 -1.013
H -1.800 4.243 -0.020
C -0.676 5.015 -1.611
C -0.705 0.249 -0.455
C -2.030 0.670 -2.648
N -1.075 1.601 -0.042
C 2.354 -3.224 0.902
N -1.686 -2.056 -0.106
O -1.024 -1.897 -3.226
C -0.357 2.756 -0.576
H -2.755 -0.196 -0.058
H 0.632 -1.661 3.273
H 2.439 -0.169 2.479
O 0.373 5.454 -0.882
C 2.273 -1.707 0.987
C 2.565 -1.250 2.417
H 2.771 -3.819 3.461
C -1.368 3.848 -0.947
O -0.996 5.529 -2.650
O 1.627 0.744 -0.146
H -2.886 0.559 -1.984
H 1.061 -3.995 3.883
S -2.012 2.373 -3.269
H 0.098 0.788 -2.351
N 1.396 -3.803 1.836
H -1.676 -0.518 1.284
C -0.351 -1.215 -2.490
C -1.788 -0.630 0.203
H 0.194 2.474 -1.468
H 2.111 -3.556 -0.107
C 1.668 -1.975 3.416
H -2.204 -2.596 0.574
H -3.082 4.171 -2.203

NC[C@]1(C(=O)N[C@@H]2CCCNC2)NC[C@H](C(=O)O)CSC[C@H]1C=O, C15H26N4O4S:

Rotational constants (GHz): 0.313, 0.126, 0.110

50
NC[C@]1(C(=O)N[C@@H]2CCCNC2)NC[C@H](C(=O)O)CSC[C@H]1C=O C15H26N4O4S
H -4.473 -1.647 -0.538
H 1.021 -0.186 -0.382
N 4.648 0.658 1.832
H 3.147 -0.734 1.494
C 3.493 0.684 -0.864
H 6.488 0.669 0.867
O -3.117 -4.181 -2.517
H -3.534 -4.430 -3.353
C 2.658 1.023 0.362
O -1.740 -0.525 3.698
C -1.983 0.672 1.634
H -1.529 2.528 -2.478
H -1.739 2.745 0.001
H 2.656 2.104 0.524
H 5.053 2.125 -0.518
H 5.568 0.740 -1.471
H 3.411 -0.391 -1.060
H 4.745 1.634 2.086
C 3.244 0.351 1.608
H -1.087 -1.277 0.396
C -3.676 -2.305 -0.187
S -3.252 -1.876 1.517
H -1.757 -3.009 -0.856
H -2.186 1.715 1.910
H 3.100 1.204 -1.739
C -2.519 -2.306 -1.199
H -3.866 0.260 0.621
H -4.089 -3.311 -0.115
N -1.015 -0.567 -0.322
H -2.803 1.589 -0.790
H -3.931 0.206 2.375
C -3.083 -2.833 -2.495
H 5.462 -0.713 0.517
C -1.150 0.741 0.329
H -1.356 -0.918 -2.364
H 2.667 0.644 2.484
H -0.164 0.445 2.921
C -1.759 1.819 -0.581
O -3.503 -2.158 -3.399
C 5.461 0.372 0.656
H -0.123 2.295 -1.703
C -3.323 -0.052 1.512
C -1.220 0.145 2.838
O 0.354 2.322 1.358
C 4.956 1.041 -0.619
N 1.280 0.627 0.162
H -2.725 -0.219 -1.558
C -1.910 -0.929 -1.427
N -1.044 1.903 -1.848
C 0.247 1.304 0.682

CO/C(CCCl)=N\CC(C)C, C8H16ClNO:

Rotational constants (GHz): 1.199, 0.419, 0.323

27
CO/C(CCCl)=N\CC(C)C C8H16ClNO
H 0.984 -1.440 0.004
H 2.088 1.108 1.225
H 2.899 -0.393 -1.303
C -2.912 -1.879 0.100
Cl -3.236 3.096 -1.696
H -2.828 0.266 -1.555
C 0.888 -0.526 0.601
H 0.577 -0.841 1.601
C 2.235 0.177 0.670
H 3.379 -1.643 0.898
N -0.125 0.349 0.025
H 2.020 1.139 -1.255
C 2.741 0.519 -0.724
H -3.206 0.832 0.056
H -3.628 -1.301 0.682
C -1.890 2.119 -1.036
H -1.501 2.643 -0.171
C -2.397 0.741 -0.672
C 3.233 -0.694 1.419
H -3.208 -1.883 -0.947
H 4.204 -0.205 1.494
C -1.295 -0.111 -0.108
H 3.689 1.055 -0.676
H -2.892 -2.898 0.469
O -1.587 -1.387 0.266
H -1.119 2.074 -1.795
H 2.887 -0.917 2.429